A relaxed molecule: calculated positions (Å); atoms in the order of the SMILES, hydrogens last

Positions:
C1 1.916 -3.083 -0.494
C2 0.903 -2.445 -0.629
C3 -0.316 -1.635 -0.770
O4 -1.477 -2.412 -0.804
C5 -0.372 -0.645 0.392
O6 -1.302 -0.668 1.164
C7 0.739 0.366 0.510
S8 0.287 1.887 -0.319
C9 -0.996 2.555 0.689
O10 -0.278 1.514 -1.583
O11 1.419 2.756 -0.256
H12 2.798 -3.665 -0.391
H13 -0.241 -1.036 -1.683
H14 -1.956 -2.218 0.011
H15 0.948 0.593 1.553
H16 1.648 0.044 0.002
H17 -1.799 1.831 0.782
H18 -1.337 3.445 0.166
H19 -0.582 2.817 1.659

Bonds of each atom but hydrogen, with their lengths:
C1: C2 1.205, H12 1.062
C2: C1 1.205, C3 1.470
C3: C2 1.470, O4 1.397, C5 1.528, H13 1.095
O4: C3 1.397, H14 0.965
C5: C3 1.528, O6 1.209, C7 1.507
O6: C5 1.209
C7: C5 1.507, S8 1.790, H15 1.088, H16 1.090
S8: C7 1.790, C9 1.763, O10 1.434, O11 1.428
C9: S8 1.763, H17 1.085, H18 1.087, H19 1.087
O10: S8 1.434
O11: S8 1.428

Double bonds: C5=O6, S8=O10, S8=O11
Triple bond: C1#C2

C3 [C@@H]: H13, O4, C5 clockwise seen from C2

SMILES: C#C[C@@H](O)C(=O)CS(C)(=O)=O